**Enthalpies of homolysis of CS(=O)(=O)c1cccc(CCF)c1, calculated (isolated molecules, 298.15 K, ±0.6 kcal/mol)**

bond  radicals formed                     enthalpy of homolysis (kcal/mol)
C-H   CS(=O)(=O)c1[c]ccc(CCF)c1 + [H]     114.6
C-H   CS(=O)(=O)c1[c]c(CCF)ccc1 + [H]     114.2
C-F   [CH2]Cc1cccc(S(C)(=O)=O)c1 + [F]    113.2
C-H   CS(=O)(=O)c1c[c]cc(CCF)c1 + [H]     113.1
C-H   CS(=O)(=O)c1cc[c]c(CCF)c1 + [H]     112.7
C-H   [CH2]S(=O)(=O)c1cccc(CCF)c1 + [H]   104.3
C-C   CS(=O)(=O)c1c[c]ccc1 + [CH2]CF      104.2
C-H   CS(=O)(=O)c1cccc(C[CH]F)c1 + [H]    100.0
C-H   CS(=O)(=O)c1cccc([CH]CF)c1 + [H]    89.9
C-S   C[S](=O)=O + FCCc1c[c]ccc1          83.0
C-C   [CH2]c1cccc(S(C)(=O)=O)c1 + [CH2]F  80.1
C-S   [CH3] + O=[S](=O)c1cccc(CCF)c1      71.7